**Bond dissociation enthalpies of CCCC(=O)S (calculated, gas phase, 298.15 K, from a machine-learned potential, ±0.4 kcal/mol)**

bond  radicals formed       bond dissociation enthalpy (kcal/mol)
C-H   [CH2]CCC(=O)S + [H]   101.7
C-H   C[CH]CC(=O)S + [H]    98.8
C-H   CC[CH]C(=O)S + [H]    92.7
C-C   [CH3] + [CH2]CC(=O)S  90.0
S-H   CCCC(=O)[S] + [H]     88.6
C-C   [CH2]C + [CH2]C(=O)S  84.6
C-C   [CH2]CC + O=[C]S      81.7
C-S   CCC[C]=O + [SH]       74.5